Calculated electron affinities of radicals (isolated molecules, 298.15 K, machine-learned potential, ±0.5 kcal/mol)

radical: anion, electron affinity (kcal/mol)
CC(=O)[C](O)Oc1ccccc1: CC(=O)[C-](O)Oc1ccccc1, 35.4
CC(=O)[C](O)S(C)=O: CC(=O)[C-](O)S(C)=O, 49.3
[CH2]S(=O)C(O)C(C)=O: [CH2-]S(=O)C(O)C(C)=O, 54.0
[CH2]C(=O)C(O)Oc1ccccc1: [CH2-]C(=O)C(O)Oc1ccccc1, 60.6
[CH2]C(=O)C(O)S(C)=O: [CH2-]C(=O)C(O)S(C)=O, 64.7